## Conformers, calculated (isolated molecules, atoms numbered as in the SMILES, hydrogens last, from a machine-learned potential, ±0.1 kcal/mol)

### [SiH3]C[SiH2]c1cccs1

conformer,shape,energy above the lowest (kcal/mol)
1,Si1-C2-Si3-C4 -49°; C2-Si3-C4-C5 -76°,0.00
2,Si1-C2-Si3-C4 -180°; C2-Si3-C4-C5 -106°,0.15
3,Si1-C2-Si3-C4 -180°; C2-Si3-C4-C5 1°,0.34

### NCc1nc(C2CC2)co1

conformer,shape,energy above the lowest (kcal/mol)
1,H11-N1-C2-C3 58°; N1-C2-C3-N4 1°; N4-C5-C6-C7 -34°,0.00
2,H11-N1-C2-C3 57°; N1-C2-C3-N4 0°; N4-C5-C6-C7 -108°,2.77
3,H11-N1-C2-C3 178°; N1-C2-C3-N4 127°; N4-C5-C6-C7 -91°,3.28
4,H11-N1-C2-C3 -60°; N1-C2-C3-N4 -56°; N4-C5-C6-C7 -34°,3.60
5,H11-N1-C2-C3 173°; N1-C2-C3-N4 -61°; N4-C5-C6-C7 -39°,4.46

### OCCc1cc(C(F)F)[nH]n1

conformer,shape,energy above the lowest (kcal/mol)
1,H12-O1-C2-C3 62°; O1-C2-C3-C4 -67°; C2-C3-C4-C5 -159°; C5-C6-C7-F8 -140°; hydrogen bond O1-H···N11 2.10 Å,0.00
2,H12-O1-C2-C3 -64°; O1-C2-C3-C4 61°; C2-C3-C4-C5 -86°; C5-C6-C7-F8 -110°,1.43
3,H12-O1-C2-C3 -177°; O1-C2-C3-C4 67°; C2-C3-C4-C5 -63°; C5-C6-C7-F8 -108°,1.79
4,H12-O1-C2-C3 -70°; O1-C2-C3-C4 -67°; C2-C3-C4-C5 44°; C5-C6-C7-F8 -120°,2.30
5,H12-O1-C2-C3 67°; O1-C2-C3-C4 177°; C2-C3-C4-C5 -81°; C5-C6-C7-F8 -149°,2.38

### C=Cc1csc(SC)n1

conformer,shape,energy above the lowest (kcal/mol)
1,C1-C2-C3-C4 -180°; S5-C6-S7-C8 179°,0.00
2,C1-C2-C3-C4 1°; S5-C6-S7-C8 180°,1.74

### CC(=O)O[C@H]1CC(=O)N(C)C1

conformer,shape,energy above the lowest (kcal/mol)
1,C1-C2-O4-C5 -179°; C2-O4-C5-C6 170°,0.00
2,C1-C2-O4-C5 -179°; C2-O4-C5-C6 80°,0.40
3,C1-C2-O4-C5 -179°; C2-O4-C5-C6 173°,0.57
4,C1-C2-O4-C5 -180°; C2-O4-C5-C6 75°,1.05
5,C1-C2-O4-C5 179°; C2-O4-C5-C6 -60°,3.15

### C=Cc1cc(C(C)C)on1

conformer,shape,energy above the lowest (kcal/mol)
1,C1-C2-C3-C4 0°; C4-C5-C6-C7 -118°,0.00
2,C1-C2-C3-C4 0°; C4-C5-C6-C7 -62°,0.72
3,C1-C2-C3-C4 -180°; C4-C5-C6-C7 -118°,1.62
4,C1-C2-C3-C4 -179°; C4-C5-C6-C7 61°,2.30